## Enthalpies of homolysis of CC(C)c1ccncc1N, computed (gas phase, 298.15 K, ±0.5 kcal/mol)

| bond | radicals formed | enthalpy of homolysis (kcal/mol) |
| --- | --- | --- |
| C-H | CC(C)c1[c]cncc1N + hydrogen atom, [H] | 111.8 |
| C-H | CC(C)c1c[c]ncc1N + hydrogen atom, [H] | 108.3 |
| C-H | CC(C)c1ccn[c]c1N + hydrogen atom, [H] | 106.3 |
| C-N | CC(C)c1[c]cncc1 + amino radical, [NH2] | 103.5 |
| C-H | [CH2]C(C)c1ccncc1N + hydrogen atom, [H] | 101.8 |
| C-C | isopropyl radical, C[CH]C + Nc1[c]ccnc1 | 100.8 |
| N-H | CC(C)c1ccncc1[NH] + hydrogen atom, [H] | 89.6 |
| C-H | C[C](C)c1ccncc1N + hydrogen atom, [H] | 89.1 |
| C-C | methyl radical, [CH3] + C[CH]c1ccncc1N | 76.1 |